## Calculated isomers (gas phase, 298.15 K)

### C14H25NSi (±3 kJ/mol)

isomer: relative enthalpy (kJ/mol)
- Cc1cccc([Si](C)(C)CN(C)C(C)C)c1: 51.9
- CCN(C[C@H](C)[Si](C)(C)C)c1ccccc1: 34.0
- C[C@H](C#N)[C@H]1CC[C@H]2CCC[C@]21[Si](C)(C)C: 0.0

### C11H10N6O5 (±4 kJ/mol)

- Cc1c(CO)ncnc1C(=O)Cc1nnc([N+](=O)[O-])n1C=O: 268.4
- COC(=O)c1cnncc1OC(=O)c1nn[nH]c1NC(C)=O: 0.0

### C4H8N2O3 (±1.7 kJ/mol)

- N[C@H]1C[C@H]([N+](=O)[O-])CO1: 384.0
- N[C@H](N[C@@H]1CO1)C(=O)O: 192.4
- CC(=O)[C@H](NN)C(=O)O: 166.5
- NCN[C@H](C=O)C(=O)O: 116.5
- CC(=O)N[C@H](N)C(=O)O: 0.0

### C7H8F3N (±0.9 kJ/mol)

- N/C=C/C=C\C=C/C(F)(F)F: 18.5
- N/C=C/C=C/C=C\C(F)(F)F: 11.2
- N/C=C/C=C\C=C\C(F)(F)F: 5.2
- N/C=C/C=C/C=C/C(F)(F)F: 0.0

### C4H12BNO2 (±1.5 kJ/mol)

- NCCCCB(O)O: 36.5
- C[C@H](CN)CB(O)O: 12.5
- CC[C@H](N)CB(O)O: 0.0

### C14H14 (±1 kJ/mol)

- C=C/C=C/C=C\C=C/c1ccccc1: 16.9
- C=C/C=C/C=C/C=C\c1ccccc1: 10.1
- C=C/C=C/C=C\C=C\c1ccccc1: 6.3
- C=C/C=C/C=C/C=C/c1ccccc1: 0.0

### C4H9ClNOP (±1.5 kJ/mol)

- CP(C)[C@H](CCl)N=O: 272.4
- CC(=O)NC[P@H]CCl: 47.5
- CC(=O)N[P@H]CCCl: 0.0

### C11H17NO2Si (±3 kJ/mol)

- COc1cccc([Si](C)(C)C/C=N\O)c1: 352.8
- C[Si](C)(CO)[C@H]1c2cnccc2[C@@H]1CO: 327.6
- COc1ccc(CC(=O)N(C)C[SiH3])cc1: 322.1
- C[Si](C)(C)[C@H]1CCc2nc(C=O)oc2C1: 196.0
- C[Si](C)(C)COC(=O)Cc1ccncc1: 155.1
- C[Si](C)(C)N(Cc1ccccc1)C(=O)O: 0.0